Computed conformers (isolated molecules, atoms numbered as in the SMILES, hydrogens last, from a machine-learned potential, ±0.4 kJ/mol)

**C=C[C@@H](O/C=C/C(F)F)C(F)F**

conformer,shape,relative energy (kJ/mol)
1,C1-C2-C3-O4 -5°; C2-C3-O4-C5 -84°; C3-O4-C5-C6 7°; C5-C6-C7-F8 1°; C2-C3-C10-F11 171°,0.00
2,C1-C2-C3-O4 -6°; C2-C3-O4-C5 -78°; C3-O4-C5-C6 179°; C5-C6-C7-F8 121°; C2-C3-C10-F11 171°,0.26
3,C1-C2-C3-O4 128°; C2-C3-O4-C5 -157°; C3-O4-C5-C6 -1°; C5-C6-C7-F8 121°; C2-C3-C10-F11 71°,2.29
4,C1-C2-C3-O4 2°; C2-C3-O4-C5 -149°; C3-O4-C5-C6 -171°; C5-C6-C7-F8 3°; C2-C3-C10-F11 176°,3.05
5,C1-C2-C3-O4 135°; C2-C3-O4-C5 -80°; C3-O4-C5-C6 3°; C5-C6-C7-F8 3°; C2-C3-C10-F11 -62°,6.06

**C=C[C@@H](O/C=C\C(F)F)C(F)F**

conformer,shape,relative energy (kJ/mol)
1,C1-C2-C3-O4 3°; C2-C3-O4-C5 -150°; C3-O4-C5-C6 -171°; C5-C6-C7-F8 125°; C2-C3-C10-F11 59°,0.00
2,C1-C2-C3-O4 126°; C2-C3-O4-C5 -67°; C3-O4-C5-C6 177°; C5-C6-C7-F8 -126°; C2-C3-C10-F11 68°,1.71
3,C1-C2-C3-O4 -5°; C2-C3-O4-C5 -77°; C3-O4-C5-C6 171°; C5-C6-C7-F8 122°; C2-C3-C10-F11 -56°,2.33
4,C1-C2-C3-O4 125°; C2-C3-O4-C5 -71°; C3-O4-C5-C6 -173°; C5-C6-C7-F8 -125°; C2-C3-C10-F11 180°,6.08

**C=C[C@@H](O/C=C/C(N)=O)C(F)(F)F**

conformer,shape,relative energy (kJ/mol)
1,C1-C2-C3-O4 121°; C2-C3-O4-C5 -72°; C3-O4-C5-C6 179°; C5-C6-C7-N8 -179°; C6-C7-N8-H20 5°,0.00
2,C1-C2-C3-O4 7°; C2-C3-O4-C5 -145°; C3-O4-C5-C6 -171°; C5-C6-C7-N8 -177°; C6-C7-N8-H20 172°,0.90
3,C1-C2-C3-O4 130°; C2-C3-O4-C5 -148°; C3-O4-C5-C6 -172°; C5-C6-C7-N8 -178°; C6-C7-N8-H20 172°,1.77
4,C1-C2-C3-O4 4°; C2-C3-O4-C5 -143°; C3-O4-C5-C6 -8°; C5-C6-C7-N8 177°; C6-C7-N8-H20 -172°,3.31
5,C1-C2-C3-O4 111°; C2-C3-O4-C5 50°; C3-O4-C5-C6 179°; C5-C6-C7-N8 177°; C6-C7-N8-H20 -13°,9.02

**C=C[C@@H](O/C=C\C(N)=O)C(F)(F)F**

conformer,shape,relative energy (kJ/mol)
1,C1-C2-C3-O4 125°; C2-C3-O4-C5 -71°; C3-O4-C5-C6 168°; C5-C6-C7-N8 0°; C6-C7-N8-H20 5°,0.00
2,C1-C2-C3-O4 125°; C2-C3-O4-C5 -70°; C3-O4-C5-C6 -174°; C5-C6-C7-N8 -1°; C6-C7-N8-H20 178°,0.05
3,C1-C2-C3-O4 8°; C2-C3-O4-C5 -143°; C3-O4-C5-C6 -175°; C5-C6-C7-N8 2°; C6-C7-N8-H20 172°,0.30
4,C1-C2-C3-O4 -123°; C2-C3-O4-C5 -145°; C3-O4-C5-C6 -169°; C5-C6-C7-N8 -2°; C6-C7-N8-H20 174°,8.27

**C=C[C@@H](O/C=C/C(N)=O)OC(C)=O**

conformer,shape,relative energy (kJ/mol)
1,C1-C2-C3-O4 7°; C2-C3-O4-C5 -165°; C3-O4-C5-C6 1°; C5-C6-C7-N8 -179°; C6-C7-N8-H20 173°,0.00
2,C1-C2-C3-O4 136°; C2-C3-O4-C5 -171°; C3-O4-C5-C6 -176°; C5-C6-C7-N8 178°; C6-C7-N8-H20 -12°,3.25
3,C1-C2-C3-O4 14°; C2-C3-O4-C5 66°; C3-O4-C5-C6 180°; C5-C6-C7-N8 180°; C6-C7-N8-H20 -172°,4.62
4,C1-C2-C3-O4 5°; C2-C3-O4-C5 -168°; C3-O4-C5-C6 -172°; C5-C6-C7-N8 180°; C6-C7-N8-H20 178°,5.28
5,C1-C2-C3-O4 125°; C2-C3-O4-C5 -153°; C3-O4-C5-C6 -166°; C5-C6-C7-N8 -21°; C6-C7-N8-H20 -27°,6.80

**C=C[C@@H](O/C=C\C(N)=O)OC(C)=O**

conformer,shape,relative energy (kJ/mol)
1,C1-C2-C3-O4 121°; C2-C3-O4-C5 -165°; C3-O4-C5-C6 -170°; C5-C6-C7-N8 1°; C6-C7-N8-H20 -5°,0.00
2,C1-C2-C3-O4 -130°; C2-C3-O4-C5 59°; C3-O4-C5-C6 150°; C5-C6-C7-N8 -6°; C6-C7-N8-H20 -1°,0.06
3,C1-C2-C3-O4 -129°; C2-C3-O4-C5 -161°; C3-O4-C5-C6 -162°; C5-C6-C7-N8 -3°; C6-C7-N8-H20 176°,0.07
4,C1-C2-C3-O4 123°; C2-C3-O4-C5 -163°; C3-O4-C5-C6 -169°; C5-C6-C7-N8 -1°; C6-C7-N8-H20 0°,0.13
5,C1-C2-C3-O4 14°; C2-C3-O4-C5 -166°; C3-O4-C5-C6 -154°; C5-C6-C7-N8 11°; C6-C7-N8-H20 173°; hydrogen bond N8-H···O13 2.27 Å,7.58